## Enthalpies of homolysis (calculated, isolated molecules, 298.15 K, ±0.5 kcal/mol)

### C=CC(CN)OC(C)=N

bond,radicals formed,enthalpy of homolysis (kcal/mol)
C-H,[CH]=CC(CN)OC(C)=N + [H] (hydrogen atom),111.8
C-H,C=[C]C(CN)OC(C)=N + [H] (hydrogen atom),109.2
N-H,C=CC(C[NH])OC(C)=N + [H] (hydrogen atom),100.5
C-C,[CH]=C (vinyl radical) + CC(=N)O[CH]CN,100.1
N-H,C=CC(CN)OC(C)=[N] + [H] (hydrogen atom),98.3
C-O,C=CC([O])CN + C[C]=N,97.4
C-H,[CH2]C(=N)OC(C=C)CN + [H] (hydrogen atom),96.2
C-C,C=CC(CN)O[C]=N + [CH3] (methyl radical),94.6
C-H,C=CC([CH]N)OC(C)=N + [H] (hydrogen atom),90.6
C-N,[CH2]C(C=C)OC(C)=N + [NH2] (amino radical),87.6
C-H,C=C[C](CN)OC(C)=N + [H] (hydrogen atom),85.3
C-O,C=C[CH]CN + CC(=N)[O],67.6
C-C,C=C[CH]OC(C)=N + [CH2]N,67.5

### C=CC(CO)OC(C)=N

bond,radicals formed,enthalpy of homolysis (kcal/mol)
C-H,[CH]=CC(CO)OC(C)=N + [H] (hydrogen atom),111.9
C-H,C=[C]C(CO)OC(C)=N + [H] (hydrogen atom),109.6
O-H,C=CC(C[O])OC(C)=N + [H] (hydrogen atom),107.0
C-C,[CH]=C (vinyl radical) + CC(=N)O[CH]CO,100.3
N-H,C=CC(CO)OC(C)=[N] + [H] (hydrogen atom),100.1
C-O,C=CC([O])CO + C[C]=N,98.6
C-H,[CH2]C(=N)OC(C=C)CO + [H] (hydrogen atom),97.1
C-O,[CH2]C(C=C)OC(C)=N + [OH] (hydroxyl radical),97.1
C-C,C=CC(CO)O[C]=N + [CH3] (methyl radical),96.5
C-H,C=CC([CH]O)OC(C)=N + [H] (hydrogen atom),91.1
C-H,C=C[C](CO)OC(C)=N + [H] (hydrogen atom),83.9
C-C,C=C[CH]OC(C)=N + [CH2]O,72.7
C-O,C=C[CH]CO + CC(=N)[O],69.0

### C=CC(O)OC(C)=N

bond,radicals formed,enthalpy of homolysis (kcal/mol)
C-H,[CH]=CC(O)OC(C)=N + [H] (hydrogen atom),111.5
C-H,C=[C]C(O)OC(C)=N + [H] (hydrogen atom),111.4
O-H,C=CC([O])OC(C)=N + [H] (hydrogen atom),109.8
N-H,C=CC(O)OC(C)=[N] + [H] (hydrogen atom),99.8
C-O,C=CC([O])O + C[C]=N,99.5
C-C,[CH]=C (vinyl radical) + CC(=N)O[CH]O,99.2
C-H,[CH2]C(=N)OC(O)C=C + [H] (hydrogen atom),96.5
C-C,C=CC(O)O[C]=N + [CH3] (methyl radical),96.0
C-O,C=C[CH]OC(C)=N + [OH] (hydroxyl radical),87.4
C-H,C=C[C](O)OC(C)=N + [H] (hydrogen atom),84.3
C-O,C=C[CH]O + CC(=N)[O],69.5

### C=CC(OC(C)=N)SC

bond,radicals formed,enthalpy of homolysis (kcal/mol)
C-H,[CH]=CC(OC(C)=N)SC + [H] (hydrogen atom),112.0
C-H,C=[C]C(OC(C)=N)SC + [H] (hydrogen atom),109.9
N-H,C=CC(OC(C)=[N])SC + [H] (hydrogen atom),98.3
C-H,[CH2]C(=N)OC(C=C)SC + [H] (hydrogen atom),96.7
C-H,[CH2]SC(C=C)OC(C)=N + [H] (hydrogen atom),95.5
C-C,[CH]=C (vinyl radical) + CS[CH]OC(C)=N,95.2
C-C,C=CC(O[C]=N)SC + [CH3] (methyl radical),95.0
C-O,C=CC([O])SC + C[C]=N,92.5
C-H,C=C[C](OC(C)=N)SC + [H] (hydrogen atom),82.4
C-S,C=CC([S])OC(C)=N + [CH3] (methyl radical),72.7
C-O,C=C[CH]SC + CC(=N)[O],61.0
C-S,C=C[CH]OC(C)=N + C[S],56.5

### C#CC(C=C)OC(C)=O

bond,radicals formed,enthalpy of homolysis (kcal/mol)
C-H,[C]#CC(C=C)OC(C)=O + [H] (hydrogen atom),133.5
C-H,[CH]=CC(C#C)OC(C)=O + [H] (hydrogen atom),111.9
C-H,C#CC([C]=C)OC(C)=O + [H] (hydrogen atom),110.6
C-C,[C]#C + C=C[CH]OC(C)=O,105.1
C-O,C#CC([O])C=C + C[C]=O (acetyl radical),100.3
C-H,C#CC(C=C)OC([CH2])=O + [H] (hydrogen atom),99.0
C-C,C#CC(C=C)O[C]=O + [CH3] (methyl radical),94.2
C-C,C#C[CH]OC(C)=O + [CH]=C (vinyl radical),87.6
C-H,C#C[C](C=C)OC(C)=O + [H] (hydrogen atom),78.6
C-O,C#C[CH]C=C + CC([O])=O,64.2

### C#CCC(=O)OCC=C

bond,radicals formed,enthalpy of homolysis (kcal/mol)
C-H,[C]#CCC(=O)OCC=C + [H] (hydrogen atom),133.7
C-C,[C]#C + [CH2]C(=O)OCC=C,118.7
C-H,[CH]=CCOC(=O)CC#C + [H] (hydrogen atom),111.3
C-H,C#CCC(=O)OC[C]=C + [H] (hydrogen atom),109.8
C-O,C#CC[C]=O + C=CC[O],99.9
C-C,C#CCC(=O)O[CH2] + [CH]=C (vinyl radical),99.7
C-H,C#C[CH]C(=O)OCC=C + [H] (hydrogen atom),85.7
C-H,C#CCC(=O)O[CH]C=C + [H] (hydrogen atom),83.7
C-C,C#C[CH2] + C=CCO[C]=O,79.6
C-O,C#CCC([O])=O + [CH2]C=C (allyl radical),74.2

### C=CC(Br)OC(C)=O

bond,radicals formed,enthalpy of homolysis (kcal/mol)
C-H,[CH]=CC(Br)OC(C)=O + [H] (hydrogen atom),112.4
C-H,C=[C]C(Br)OC(C)=O + [H] (hydrogen atom),108.8
C-C,[CH]=C (vinyl radical) + CC(=O)O[CH]Br,101.2
C-H,[CH2]C(=O)OC(Br)C=C + [H] (hydrogen atom),98.5
C-O,C=CC([O])Br + C[C]=O (acetyl radical),97.8
C-C,C=CC(Br)O[C]=O + [CH3] (methyl radical),95.6
C-H,C=C[C](Br)OC(C)=O + [H] (hydrogen atom),87.9
C-O,C=C[CH]Br + CC([O])=O,73.2
C-Br,C=C[CH]OC(C)=O + [Br] (bromine atom),53.7

### C=CC(C#N)OC(C)=O

bond,radicals formed,enthalpy of homolysis (kcal/mol)
C-H,[CH]=CC(C#N)OC(C)=O + [H] (hydrogen atom),112.3
C-H,C=[C]C(C#N)OC(C)=O + [H] (hydrogen atom),111.3
C-O,C=CC([O])C#N + C[C]=O (acetyl radical),100.5
C-C,C=C[CH]OC(C)=O + [C]#N,98.8
C-H,[CH2]C(=O)OC(C#N)C=C + [H] (hydrogen atom),98.7
C-C,C=CC(C#N)O[C]=O + [CH3] (methyl radical),95.9
C-C,[CH]=C (vinyl radical) + CC(=O)O[CH]C#N,90.9
C-H,C=C[C](C#N)OC(C)=O + [H] (hydrogen atom),81.2
C-O,C=C[CH]C#N + CC([O])=O,64.9